Bond strengths of CS(=O)(=O)C1CCCC(CO)C1 (computed, isolated molecules, 298.15 K, from a machine-learned potential, ±2 kJ/mol)

| bond | radicals formed | bond dissociation enthalpy (kJ/mol) |
| --- | --- | --- |
| C-S | methyl radical ([CH3]) + O=[S](=O)C1CCCC(CO)C1 | 298 |
| C-S | C[S](=O)=O + OCC1C[CH]CCC1 | 305 |
| C-C | CS(=O)(=O)C1C[CH]CCC1 + [CH2]O | 362 |
| C-O | [CH2]C1CCCC(S(C)(=O)=O)C1 + hydroxyl radical ([OH]) | 398 |
| C-H | CS(=O)(=O)C1CCCC([CH]O)C1 + hydrogen atom ([H]) | 399 |
| C-H | CS(=O)(=O)[C]1CCCC(CO)C1 + hydrogen atom ([H]) | 408 |
| C-H | CS(=O)(=O)C1CCC[C](CO)C1 + hydrogen atom ([H]) | 411 |
| C-H | CS(=O)(=O)C1[CH]CCC(CO)C1 + hydrogen atom ([H]) | 412 |
| C-H | CS(=O)(=O)C1[CH]C(CO)CCC1 + hydrogen atom ([H]) | 413 |
| C-H | CS(=O)(=O)C1C[CH]CC(CO)C1 + hydrogen atom ([H]) | 415 |
| C-H | CS(=O)(=O)C1CC[CH]C(CO)C1 + hydrogen atom ([H]) | 417 |
| C-H | [CH2]S(=O)(=O)C1CCCC(CO)C1 + hydrogen atom ([H]) | 437 |
| O-H | CS(=O)(=O)C1CCCC(C[O])C1 + hydrogen atom ([H]) | 440 |